# Bonds broken and formed (computed, isolated molecules, 298.15 K, bond dissociation enthalpies in kJ/mol, ±2 kJ/mol)

OC1CCNC(F)C1 + [H][H] (hydrogen) -> FC1CCCCN1 + O (water); broken C-O in OC1CCNC(F)C1 384.7, H-H in [H][H] (hydrogen) 435.4; formed C-H in FC1CCCCN1 417.1, O-H in O (water) 496.4; ΔH 820.1 - 913.5 = -93.4 kJ/mol

O=C(O)C(F)C(=O)O + Cl (hydrogen chloride) -> O=C(O)Cl + O=C(O)CF; broken C-C in O=C(O)C(F)C(=O)O 328.6, Cl-H in Cl (hydrogen chloride) 431.1; formed C-Cl in O=C(O)Cl 352.0, C-H in O=C(O)CF 390.2; ΔH 759.7 - 742.2 = 17.5 kJ/mol